## Computed tautomeric equilibria (gas phase, 298.15 K, ±2 kJ/mol)

tautomer A: tautomer B; ΔH (A to B) (kJ/mol); ΔG (A to B) (kJ/mol)
NCN1CCC(O)C=C1O: NCN1CCC(O)CC1=O; -86.3; -87.4
NCN1CCC(S)C=C1O: NCN1CCC(S)CC1=O; -90.3; -91.2
NCN1CCC(=[N+]([O-])O)CC1=O: NCN1CCC([N+](=O)[O-])CC1=O; -45.2; -44.2
NCN1CCC(=[N+]([O-])O)C=C1O: NCN1CCC([N+](=O)[O-])CC1=O; -100.3; -103.9
NCN1CCC([N+](=O)[O-])C=C1O: NCN1CCC([N+](=O)[O-])CC1=O; -75.8; -79.9
NCN1CCC(c2ccccc2)C=C1O: NCN1CCC(c2ccccc2)CC1=O; -92.0; -95.2
NCN1CCCC=C1O: NCN1CCCCC1=O; -95.4; -98.3
NN1CCC(Br)C=C1O: NN1CCC(Br)CC1=O; -75.5; -79.5
NN1CCC(C(F)(F)F)C=C1O: NN1CCC(C(F)(F)F)CC1=O; -84.3; -89.6
NN1CCC(C2CC2)C=C1O: NN1CCC(C2CC2)CC1=O; -91.5; -95.7
NN1CCC(C=O)C=C1O: NN1CCC(C=O)CC1=O; -86.2; -90.0
NN1CCC(=CO)CC1=O: NN1CCC(C=O)CC1=O; -30.2; -29.8
NN1CCC(=CO)C=C1O: NN1CCC(C=O)CC1=O; -95.6; -100.9
NN1CCC(F)C=C1O: NN1CCC(F)CC1=O; -78.9; -83.5
NN1CCC(S)C=C1O: NN1CCC(S)CC1=O; -81.8; -87.2
NN1CCC(=[N+]([O-])O)CC1=O: NN1CCC([N+](=O)[O-])CC1=O; -49.2; -47.0
NN1CCC(=[N+]([O-])O)C=C1O: NN1CCC([N+](=O)[O-])CC1=O; -99.9; -102.7
NN1CCC([N+](=O)[O-])C=C1O: NN1CCC([N+](=O)[O-])CC1=O; -75.8; -79.5